Calculated electron affinities of radicals (gas phase, 298.15 K, machine-learned potential, ±2 kJ/mol):

radical: anion; electron affinity (kJ/mol)
C=C(C)C=CC(=O)[CH]N(C)C: C=C(C)C=CC(=O)[CH-]N(C)C; 148
[CH2]C(=O)N1CCC(C(C)(C)C)CC1: [CH2-]C(=O)N1CCC(C(C)(C)C)CC1; 158
[CH2]S(=O)C=CCCC: [CH2-]S(=O)C=CCCC; 178
[CH2]C(=O)OCCC(C)c1ccccc1: [CH2-]C(=O)OCCC(C)c1ccccc1; 185
CN(C)C1COC([S])C1: CN(C)C1COC([S-])C1; 222